Reaction thermochemistry (calculated, gas phase, 298.15 K, machine-learned potential, ±0.6 kcal/mol)

reaction: type | ΔH (kcal/mol) | ΔG (kcal/mol)
N#CCN1CCC(O)C1 -> N#CCN1C=CCC1 + O: reverse of the addition of water to the C=C bond | 7.0 | -4.4
N#CCN1CCCC1 -> N#CCN1C=CCC1 + [H][H]: reverse of the hydrogenation of the C=C bond | 26.0 | 17.5
N#CN1CCC(Cl)C1 -> N#CN1C=CCC1 + Cl: reverse of the addition of hydrogen chloride to the C=C bond | 12.3 | 1.4
N#CN1CCCC1Br -> N#CN1C=CCC1 + Br: reverse of the addition of hydrogen bromide to the C=C bond | 17.2 | 6.7
NC(=O)N1CCCC1Cl -> NC(=O)N1C=CCC1 + Cl: reverse of the addition of hydrogen chloride to the C=C bond | 17.7 | 6.4
NC(=O)N1CCCC1 -> NC(=O)N1C=CCC1 + [H][H]: reverse of the hydrogenation of the C=C bond | 26.4 | 17.6
CCN1C=CCC1 + O=CO -> O=C(O)CN1C=CCC1 + C: reverse of the exchange of groups with methane | -7.7 | -5.6
CNC(=O)CN1C=CCC1 + O -> O=C(O)CN1C=CCC1 + CN: reverse of the condensation of the acid with methylamine | 9.2 | 8.9
COC(=O)N1C=CCC1 + O -> O=C(O)N1C=CCC1 + CO: reverse of the esterification with methanol | 4.1 | 3.1
O=C(O)N1CCCC1 -> O=C(O)N1C=CCC1 + [H][H]: reverse of the hydrogenation of the C=C bond | 26.7 | 17.4
O=CN1CCC(Cl)C1 -> O=CN1C=CCC1 + Cl: reverse of the addition of hydrogen chloride to the C=C bond | 11.8 | 0.3
O=C(O)N1C=CCC1 + O -> O=CN1C=CCC1 + OO: reverse of the oxidation of the C(=O)-H group with hydrogen peroxide | 82.8 | 81.6
OB(O)N1C=CCC1Cl + Cl -> OB(O)N1C=CCC1 + ClCl: reverse of the chlorination of a saturated carbon | 34.9 | 33.9
OB(O)N1C=CC(Cl)C1 + Cl -> OB(O)N1C=CCC1 + ClCl: reverse of the chlorination of a saturated carbon | 32.0 | 31.3
O=CCN1C=CCC1 + [H][H] -> OCCN1C=CCC1: reverse of the loss of hydrogen from the alcohol | -19.4 | -10.1
OCCN1C=CCC1Cl + Cl -> OCCN1C=CCC1 + ClCl: reverse of the chlorination of a saturated carbon | 34.6 | 34.0